# Computed geometry (gas phase, Å, at the energy minimum)

27
C9H15NO2
C -0.844 0.496 -1.378
C 1.602 2.591 -0.434
H -0.090 0.797 0.600
H 2.088 3.235 -1.149
H -1.328 -2.223 -1.619
C -0.421 -1.817 0.260
H -2.451 0.103 -0.001
H -2.425 -2.343 -0.237
C 2.447 1.603 0.322
O -1.913 -1.793 2.160
O 0.651 -0.980 -0.156
H -0.003 -2.826 0.252
C 0.272 0.389 -0.355
H 0.770 3.040 0.090
H 1.108 -0.908 2.056
H 1.958 0.794 -1.677
C -0.806 -1.548 1.720
H -2.843 -0.288 -1.667
H -0.475 0.124 -2.338
H 0.068 -0.949 3.460
C -2.047 -0.320 -0.924
N 0.212 -1.071 2.476
H -1.104 1.548 -1.507
H 2.171 1.398 1.347
C -1.617 -1.759 -0.674
C 1.512 1.126 -0.749
H 3.507 1.580 0.122

Structure: NC(=O)[C@H]1CCC[C@H](C2CC2)O1

24
C11H10N2S
C 1.837 0.144 0.193
S 3.693 3.657 0.474
C -2.698 -0.210 -1.363
C -0.196 -0.693 1.451
H -1.762 -3.397 -2.024
C 2.736 1.149 -0.035
H 3.096 4.436 1.384
H 0.300 -1.614 1.762
H -1.947 0.983 0.257
C -1.064 -0.972 0.249
H -0.797 -0.336 2.286
H -3.259 -1.623 -2.882
H -0.370 -2.981 -0.028
C 0.837 0.359 1.155
H 1.879 -0.790 -0.350
C -1.019 -2.200 -0.404
C -2.646 -1.442 -2.011
C -1.806 -2.437 -1.529
H -3.352 0.568 -1.732
C -1.911 0.024 -0.244
C 2.573 2.325 0.715
H 3.536 1.058 -0.756
N 0.734 1.499 1.826
N 1.606 2.491 1.606

Structure: Sc1ccc(Cc2ccccc2)nn1